Geometry, computed (gas phase, Å, at the energy minimum):

C[C@@H](CN)N=[N+]=[N-], C3H8N4

Rotational constants (GHz): 4.617, 1.723, 1.328

15
C[C@@H](CN)N=[N+]=[N-] C3H8N4
H 1.3933 0.7921 -1.2773
N -2.3209 -0.7881 2.3542
N -0.4953 0.7421 -2.1419
N -1.7306 -0.7096 1.3872
C 0.0458 0.1587 0.2497
N -1.1690 -0.6946 0.2918
H -0.7053 1.7059 -1.9180
H -0.2317 1.1685 0.5712
C 1.1356 -0.3946 1.1494
H 0.7251 -0.8136 -1.5188
C 0.4777 0.2034 -1.2094
H 2.0103 0.2543 1.1223
H 1.4283 -1.3897 0.8169
H 0.7993 -0.4621 2.1837
H -1.3625 0.2271 -2.0608

Nc1nnncc1C(=O)NB(O)O, C4H6BN5O3

Rotational constants (GHz): 1.836, 0.452, 0.364

19
Nc1nnncc1C(=O)NB(O)O C4H6BN5O3
O -0.6653 0.6717 1.3344
N -0.4608 2.7662 -0.3412
C 0.4229 -0.3241 -1.9781
C -0.1613 -0.0517 0.4725
H 0.6574 -1.8489 0.0087
H -0.7221 2.4944 0.5908
H 0.5311 -1.3979 -1.8931
O 0.4616 -3.2829 2.0754
C 0.0686 0.4630 -0.8979
H 0.3133 -3.6818 2.9340
N 0.2027 -1.3330 0.7416
H -0.7965 -0.4773 2.8333
O -0.5672 -1.3871 3.0748
N 0.5238 1.4482 -3.4132
N 0.1669 2.2708 -2.4689
N 0.6426 0.1398 -3.2075
B 0.0127 -2.0018 2.0258
C -0.0860 1.8258 -1.2107
H -0.5443 3.7067 -0.6808